One bond to hydrogen stretched or pressed, calculated positions (Å) and forces (meV/Å, ±9). Atoms in the order of the SMILES, hydrogens last

molecule	bond	relaxed length (Å)	length (Å)	force on H, away from its neighbour (meV/Å)	energy above the relaxed shape (meV)
N[C@H](Cc1ccncc1)C1CCC1	C6–H20	1.083	1.299	-4114	547
CCCC(=C=O)CN	C1–H10	1.090	1.417	-4490	995
C#CCC[C@H](F)CCO	C4–H13	1.091	1.200	-2613	158
Cl/N=C/C=C\Br	C4–H8	1.082	1.406	-4781	1044

N[C@H](Cc1ccncc1)C1CCC1

{"atoms": ["N", "C", "C", "C", "C", "C", "N", "C", "C", "C", "C", "C", "C", "H", "H", "H", "H", "H", "H", "H", "H", "H", "H", "H", "H", "H", "H", "H", "H"],
 "positions": [[-0.097, 1.591, 0.845], [0.304, 0.245, 0.445], [-0.925, -0.526, -0.039], [-1.524, 0.086, -1.272], [-0.964, -0.131, -2.53], [-1.517, 0.494, -3.64], [-2.574, 1.309, -3.586], [-3.107, 1.513, -2.379], [-2.627, 0.933, -1.21], [0.942, -0.448, 1.626], [2.301, 0.082, 2.14], [2.731, -1.383, 2.376], [1.616, -1.821, 1.401], [-0.447, 2.111, 0.049], [0.704, 2.099, 1.197], [1.04, 0.251, -0.374], [-1.658, -0.538, 0.768], [-0.628, -1.556, -0.249], [-0.108, -0.782, -2.646], [-1.009, 0.298, -4.819], [-3.964, 2.174, -2.346], [-3.104, 1.141, -0.263], [0.222, -0.498, 2.446], [2.871, 0.533, 1.323], [2.299, 0.758, 2.992], [2.511, -1.698, 3.394], [3.755, -1.656, 2.133], [1.048, -2.717, 1.642], [1.993, -1.901, 0.381]],
 "forces": [[-41.0, 1.0, -13.0], [12.0, -1.0, 10.0], [31.0, -21.0, -15.0], [-78.0, 43.0, 1.0], [162.0, -74.0, -194.0], [1208.0, -381.0, -3360.0], [275.0, -178.0, -201.0], [22.0, -29.0, 58.0], [8.0, 13.0, -20.0], [-5.0, -17.0, -16.0], [12.0, -9.0, -22.0], [9.0, 15.0, -38.0], [-1.0, 18.0, 40.0], [7.0, -8.0, 5.0], [22.0, 13.0, 4.0], [6.0, 2.0, -6.0], [-10.0, 1.0, -4.0], [-2.0, 8.0, 0.0], [-11.0, 1.0, -4.0], [-1590.0, 604.0, 3746.0], [-6.0, 3.0, -8.0], [-8.0, 5.0, 5.0], [-7.0, -1.0, 7.0], [-10.0, -11.0, 17.0], [4.0, 10.0, 4.0], [-9.0, -9.0, 27.0], [-11.0, -2.0, 3.0], [0.0, 5.0, -4.0], [11.0, -2.0, -24.0]]}

CCCC(=C=O)CN

{"atoms": ["C", "C", "C", "C", "C", "O", "C", "N", "H", "H", "H", "H", "H", "H", "H", "H", "H", "H", "H"],
 "positions": [[-0.585, -2.203, 0.316], [-0.285, -1.002, 1.201], [0.862, -0.143, 0.666], [0.572, 0.458, -0.69], [1.322, 0.156, -1.723], [1.985, -0.107, -2.649], [-0.592, 1.412, -0.878], [-0.532, 2.637, -0.089], [-1.388, -2.808, 0.731], [-0.97, -1.792, -0.984], [0.296, -2.837, 0.214], [-1.183, -0.39, 1.308], [-0.023, -1.337, 2.206], [1.07, 0.665, 1.372], [1.77, -0.746, 0.612], [-1.521, 0.903, -0.619], [-0.671, 1.687, -1.929], [0.34, 3.119, -0.264], [-0.553, 2.423, 0.899]],
 "forces": [[-956.0, 1144.0, -3188.0], [-147.0, 100.0, -402.0], [9.0, 21.0, -32.0], [5.0, 29.0, 22.0], [37.0, -2.0, -28.0], [-33.0, 13.0, 34.0], [31.0, -12.0, -23.0], [16.0, 20.0, 31.0], [-134.0, 71.0, -256.0], [1219.0, -1337.0, 4109.0], [-56.0, 85.0, -291.0], [15.0, -14.0, 10.0], [17.0, -94.0, 6.0], [4.0, -5.0, 12.0], [3.0, -3.0, 3.0], [-6.0, -18.0, 0.0], [-4.0, -4.0, 16.0], [-13.0, -3.0, 0.0], [-5.0, 7.0, -20.0]]}

C#CCC[C@H](F)CCO

{"atoms": ["C", "C", "C", "C", "C", "F", "C", "C", "O", "H", "H", "H", "H", "H", "H", "H", "H", "H", "H", "H"],
 "positions": [[-2.676, 1.438, 1.952], [-2.127, 0.373, 1.829], [-1.42, -0.896, 1.665], [0.02, -0.7, 1.186], [0.102, -0.09, -0.192], [-0.537, -0.975, -1.089], [1.516, 0.148, -0.668], [1.597, 0.655, -2.101], [1.37, -0.356, -3.062], [-3.175, 2.368, 2.068], [-1.957, -1.518, 0.949], [-1.418, -1.428, 2.616], [0.608, 0.013, 1.952], [0.531, -1.664, 1.167], [-0.477, 0.835, -0.238], [2.097, -0.773, -0.582], [1.964, 0.889, -0.001], [0.898, 1.488, -2.236], [2.599, 1.033, -2.299], [0.536, -0.777, -2.842]],
 "forces": [[-16.0, 29.0, 5.0], [13.0, -33.0, -12.0], [57.0, 62.0, 79.0], [1101.0, 1348.0, 1502.0], [64.0, 122.0, 56.0], [4.0, -19.0, 28.0], [8.0, -11.0, -23.0], [39.0, 15.0, 14.0], [-10.0, -6.0, -7.0], [-1.0, 0.0, -2.0], [7.0, -8.0, -15.0], [-1.0, 4.0, -14.0], [-1267.0, -1548.0, -1682.0], [40.0, 63.0, 66.0], [4.0, -12.0, 1.0], [-3.0, 9.0, 5.0], [-10.0, -6.0, -3.0], [-5.0, 4.0, -4.0], [-25.0, -6.0, 2.0], [-1.0, -4.0, -1.0]]}

Cl/N=C/C=C\Br

{"atoms": ["Cl", "N", "C", "C", "C", "Br", "H", "H", "H"],
 "positions": [[3.298, 0.462, -0.438], [1.894, -0.533, -0.343], [0.824, 0.134, -0.108], [-0.417, -0.61, -0.009], [-1.617, -0.075, 0.233], [-1.93, 1.758, 0.493], [0.815, 1.213, 0.017], [-0.334, -2.003, -0.183], [-2.515, -0.668, 0.297]],
 "forces": [[-2.0, 20.0, 3.0], [52.0, -1.0, -10.0], [65.0, -378.0, -52.0], [158.0, -4047.0, -490.0], [-8.0, -408.0, -50.0], [22.0, 46.0, 1.0], [-53.0, -4.0, 7.0], [-243.0, 4739.0, 584.0], [7.0, 33.0, 5.0]]}